A relaxed molecule, calculated positions (Å). Atoms in the order of the SMILES, hydrogens last

atom x y z
N1 2.498 -1.572 1.556
C2 1.158 -1.038 1.503
C3 0.752 -0.376 0.199
O4 1.549 -0.321 -0.744
C5 -0.583 0.177 0.117
C6 -0.994 0.783 -1.022
O7 -0.229 0.905 -2.101
C8 -2.335 1.403 -1.267
Cl9 -3.434 1.329 0.118
H10 2.625 -2.245 0.811
H11 3.164 -0.834 1.364
H12 0.436 -1.832 1.706
H13 1.020 -0.304 2.301
H14 -1.250 0.112 0.960
H15 0.635 0.474 -1.867
H16 -2.199 2.448 -1.532
H17 -2.812 0.894 -2.101

SMILES: NCC(=O)/C=C(\O)CCl